## Giraffe cut from diamond, C60H82, heated, 1.5 ps at each temperature, computed

| temperature (K) | bonds left from before heating | pieces | outcome |
| --- | --- | --- | --- |
| 300 | 100% | 1 | holds its shape |
| 700 | 100% | 1 | holds its shape |
| 1100 | 100% | 1 | holds its shape |
| 1600 | 100% | 1 | holds its shape |
| 2200 | 100% | 1 | holds its shape |